**Conformers of CC(=O)NC/N=C\CS (calculated, gas phase, atoms numbered as in the SMILES, hydrogens last, machine-learned potential, ±0.1 kcal/mol)**

conformer: shape | relative energy (kcal/mol)
- 1: C1-C2-N4-C5 -170°; C2-N4-C5-N6 83°; N4-C5-N6-C7 -121°; N6-C7-C8-S9 113°; C7-C8-S9-H19 -70° | 0.00
- 2: C1-C2-N4-C5 180°; C2-N4-C5-N6 177°; N4-C5-N6-C7 -173°; N6-C7-C8-S9 113°; C7-C8-S9-H19 -61° | 2.72
- 3: C1-C2-N4-C5 179°; C2-N4-C5-N6 -171°; N4-C5-N6-C7 179°; N6-C7-C8-S9 90°; C7-C8-S9-H19 60° | 3.40
- 4: C1-C2-N4-C5 179°; C2-N4-C5-N6 -174°; N4-C5-N6-C7 -176°; N6-C7-C8-S9 103°; C7-C8-S9-H19 167° | 4.15